**Computed isomers (isolated molecules, 298.15 K)**

**C11H16BNO3 (±3 kJ/mol)**

isomer	enthalpy above the lowest of these (kJ/mol)
COc1ccc(/C=C/N(C)CB(O)O)cc1	177.4
CO/C(CCc1ccccc1)=N/CB(O)O	95.3
CO/C(CB(O)O)=N\CCc1ccccc1	83.9
CN(CCc1ccccc1)C(=O)CB(O)O	0.0

**C7H10N2O3 (±0.9 kJ/mol)**

isomer	enthalpy above the lowest of these (kJ/mol)
COC(=O)/N=C\C=C/NC(C)=O	33.5
COC(=O)/N=C\C=C\NC(C)=O	30.9
COC(=O)/N=C/C=C/NC(C)=O	22.5
COC(=O)/N=C/C=C\NC(C)=O	0.0

**C6H9NO3S (±0.9 kJ/mol)**

isomer	enthalpy above the lowest of these (kJ/mol)
COC(=O)[C@@H]1NC(=O)[C@@H]1SC	3.6
COC(=O)[C@@H]1NC(=O)[C@H]1SC	0.0

**C6H9FO2S (±0.8 kJ/mol)**

isomer	enthalpy above the lowest of these (kJ/mol)
CS(=O)(=O)/C=C(\F)C1CC1	10.9
CS(=O)(=O)/C=C(/F)C1CC1	0.0

**C21H34N2O (±4 kJ/mol)**

isomer	enthalpy above the lowest of these (kJ/mol)
CCc1cccc([C@@H](C)[C@@]2([C@@H](O)[C@H]3CC[C@H](NC)CC3)CCN2)c1	127.7
O[C@@H]([C@@H]1CCC[C@@H]2CCCCC[C@@H]21)[C@@H]1CCCCCc2[nH]cnc21	0.0

**C12H8N6O5S (±4 kJ/mol)**

isomer	enthalpy above the lowest of these (kJ/mol)
NS(=O)(=O)c1cc2cc([N+](=O)[O-])ccc2cc1/N=N/c1cnon1	417.5
COC(=O)COC(=O)c1cnc(C(=O)[C@@H](C#N)c2nnns2)nc1	0.0

**C9H13F3O2 (±1 kJ/mol)**

isomer	enthalpy above the lowest of these (kJ/mol)
CC(C)(C)/C=C\[C@@H](C=O)OC(F)(F)F	17.3
CC(C)(C)/C=C/[C@@H](C=O)OC(F)(F)F	0.0

**C9H11FN2 (±0.9 kJ/mol)**

isomer	enthalpy above the lowest of these (kJ/mol)
C/N=C(\CCF)c1ccncc1	0.4
C/N=C(/CCF)c1ccncc1	0.0